**Electron affinities of radicals, calculated (isolated molecules, 298.15 K, from a machine-learned potential, ±1.8 kJ/mol)**

| radical | anion | electron affinity (kJ/mol) |
| --- | --- | --- |
| C[C](C#N)C1CCC1 | C[C-](C#N)C1CCC1 | 120 |
| C[C](C#N)C#N | C[C-](C#N)C#N | 249 |